**Electron affinities of radicals, calculated (isolated molecules, 298.15 K, machine-learned potential, ±0.5 kcal/mol)**

radical: anion | electron affinity (kcal/mol)
[O]CCc1ccccn1: [O-]CCc1ccccn1 | 49.2
[O]CC1CCC(Cl)C1: [O-]CC1CCC(Cl)C1 | 51.5